# Conformers of N#CCCC(=O)O/N=C/c1ccco1, computed (gas phase, atoms numbered as in the SMILES, hydrogens last, ±0.1 kcal/mol)

conformer: shape | energy above the lowest (kcal/mol)
1: C2-C3-C4-C5 180°; C3-C4-C5-O6 0°; C4-C5-O7-N8 0°; C5-O7-N8-C9 -180°; N8-C9-C10-C11 180° | 0.00
2: C2-C3-C4-C5 -180°; C3-C4-C5-O6 0°; C4-C5-O7-N8 0°; C5-O7-N8-C9 -180°; N8-C9-C10-C11 0° | 0.17
3: C2-C3-C4-C5 -180°; C3-C4-C5-O6 0°; C4-C5-O7-N8 180°; C5-O7-N8-C9 -180°; N8-C9-C10-C11 0° | 0.35
4: C2-C3-C4-C5 -72°; C3-C4-C5-O6 -6°; C4-C5-O7-N8 2°; C5-O7-N8-C9 -177°; N8-C9-C10-C11 -179° | 0.98
5: C2-C3-C4-C5 72°; C3-C4-C5-O6 22°; C4-C5-O7-N8 -176°; C5-O7-N8-C9 -174°; N8-C9-C10-C11 0° | 1.16